**Electron affinities of radicals, calculated (isolated molecules, 298.15 K, machine-learned potential, ±0.5 kcal/mol)**

radical: anion, electron affinity (kcal/mol)
C1C[N]C2CCCC2C1: C1C[N-]C2CCCC2C1, 20.5
[NH]CCC=NCC1CC1: [NH-]CCC=NCC1CC1, 22.8
[O]Cc1csc(F)n1: [O-]Cc1csc(F)n1, 54.8